# Conformers (computed, gas phase, atoms numbered as in the SMILES, hydrogens last, ±0.1 kcal/mol)

## C#CN1CCO[C@H](C)C1

| conformer | shape | energy above the lowest (kcal/mol) |
| --- | --- | --- |
| 1 | differs in other angles | 0.00 |
| 2 | differs in other angles | 6.81 |
| 3 | differs in other angles | 7.55 |

## C#CN1CCO[C@H](F)C1

| conformer | shape | energy above the lowest (kcal/mol) |
| --- | --- | --- |
| 1 | differs in other angles | 0.00 |
| 2 | differs in other angles | 1.75 |
| 3 | differs in other angles | 4.30 |

## C#CN1CCO[C@H](NC(C)=O)C1

| conformer | shape | energy above the lowest (kcal/mol) |
| --- | --- | --- |
| 1 | O6-C7-N8-C9 89°; C7-N8-C9-C10 -177° | 0.00 |
| 2 | O6-C7-N8-C9 89°; C7-N8-C9-C10 -178° | 0.10 |
| 3 | O6-C7-N8-C9 68°; C7-N8-C9-C10 14° | 0.48 |
| 4 | O6-C7-N8-C9 147°; C7-N8-C9-C10 -172° | 0.61 |
| 5 | O6-C7-N8-C9 -68°; C7-N8-C9-C10 165° | 2.92 |

## C#CN1CCO[C@H](O)C1

| conformer | shape | energy above the lowest (kcal/mol) |
| --- | --- | --- |
| 1 | O6-C7-O8-H16 -89° | 0.00 |
| 2 | O6-C7-O8-H16 55° | 0.61 |

## C#CN1CCO[C@H](OC)C1

| conformer | shape | energy above the lowest (kcal/mol) |
| --- | --- | --- |
| 1 | O6-C7-O8-C9 66° | 0.00 |
| 2 | O6-C7-O8-C9 66° | 0.58 |
| 3 | O6-C7-O8-C9 -55° | 2.71 |
| 4 | O6-C7-O8-C9 149° | 3.72 |
| 5 | O6-C7-O8-C9 150° | 4.41 |

## C#CN1CCO[C@H](SC)C1

| conformer | shape | energy above the lowest (kcal/mol) |
| --- | --- | --- |
| 1 | O6-C7-S8-C9 66° | 0.00 |
| 2 | O6-C7-S8-C9 66° | 0.37 |
| 3 | O6-C7-S8-C9 -60° | 0.99 |
| 4 | O6-C7-S8-C9 161° | 2.21 |
| 5 | O6-C7-S8-C9 163° | 2.57 |